Computed bonds broken and formed (gas phase, 298.15 K, bond dissociation enthalpies in kcal/mol, from a machine-learned potential, ±0.5 kcal/mol)

O=C(C[N+](=O)[O-])OCBr + [H][H] (hydrogen) → Br (hydrogen bromide) + COC(=O)C[N+](=O)[O-]; broken Br-C in O=C(C[N+](=O)[O-])OCBr 67.8, H-H in [H][H] (hydrogen) 104.1; formed Br-H in Br (hydrogen bromide) 87.2, C-H in COC(=O)C[N+](=O)[O-] 100.5; ΔH 171.9 - 187.7 = -15.8 kcal/mol

O=C(C[N+](=O)[O-])OCC1CC1 + O (water) → O=C(O)C[N+](=O)[O-] + OCC1CC1 (hydroxymethylcyclopropane); broken C-O in O=C(C[N+](=O)[O-])OCC1CC1 100.7, O-H in O (water) 118.6; formed C-O in O=C(O)C[N+](=O)[O-] 108.9, O-H in OCC1CC1 (hydroxymethylcyclopropane) 105.0; ΔH 219.3 - 213.9 = 5.4 kcal/mol